# Calculated bonds broken and formed (gas phase, 298.15 K, bond dissociation enthalpies in kJ/mol, ±2 kJ/mol)

N#CCCc1ccc(C#N)cc1 + bromine (BrBr) -> hydrogen bromide (Br) + N#Cc1ccc(CC(Br)C#N)cc1: ΔH -26.7 kJ/mol
  broken: H-C in N#CCCc1ccc(C#N)cc1 392.0, Br-Br in bromine (BrBr) 192.5
  formed: H-Br in hydrogen bromide (Br) 364.7, C-Br in N#Cc1ccc(CC(Br)C#N)cc1 246.5